## Computed isomers of C5H10BrP (gas phase, 298.15 K, machine-learned potential, ±0.7 kJ/mol)

| isomer | ΔH relative to the lowest isomer listed (kJ/mol) |
| --- | --- |
| CP(C)/C=C/CBr | 0 |
| CP(C)/C=C\CBr | 2 |